Acidities, calculated (isolated molecules, 298.15 K, ±1.9 kJ/mol)

c1ncc(C2CO2)[nH]1:

{"ion_formed": "c1ncc(C2CO2)[n-]1", "atom": "N", "deprotonation_enthalpy_kj_per_mol": 1438}

C#Cc1ccc(O)[nH]1:

{"ion_formed": "C#Cc1ccc([O-])[nH]1", "atom": "O", "deprotonation_enthalpy_kj_per_mol": 1417}
{"ion_formed": "C#Cc1ccc(O)[n-]1", "atom": "N", "deprotonation_enthalpy_kj_per_mol": 1437}
{"ion_formed": "[C-]#Cc1ccc(O)[nH]1", "atom": "C", "deprotonation_enthalpy_kj_per_mol": 1560}

C=Cc1ccc(N)[nH]1:

{"ion_formed": "C=Cc1ccc(N)[n-]1", "atom": "N", "deprotonation_enthalpy_kj_per_mol": 1470}
{"ion_formed": "C=Cc1ccc([NH-])[nH]1", "atom": "N", "deprotonation_enthalpy_kj_per_mol": 1503}